**Enthalpies of isomers (computed, isolated molecules, 298.15 K)**

C4H6BrNO2S (±0.8 kJ/mol):

isomer                   enthalpy above the lowest of these (kJ/mol)
C[S@@](=O)CC(=O)/N=C\Br  2.5
C[S@@](=O)CC(=O)/N=C/Br  0.0

C10H21N3O (±1 kJ/mol):

isomer                                           enthalpy above the lowest of these (kJ/mol)
CN(C)[C@@H]1[C@@H](O)[C@H]1C[C@H]1CC[C@H]1NN     9.9
CN(C)[C@@H]1[C@@H](O)[C@@H]1C[C@@H]1CC[C@@H]1NN  8.1
CN(C)[C@@H]1[C@H](O)[C@@H]1C[C@@H]1CC[C@H]1NN    1.8
CN(C)[C@@H]1[C@@H](O)[C@H]1C[C@@H]1CC[C@H]1NN    0.0

C9H17N3O (±1 kJ/mol):

isomer                             enthalpy above the lowest of these (kJ/mol)
C1CN[C@@H]2NCN[C@H]3OCC[C@]23C1    124.7
C1CN[C@@H]2NCN[C@@H]3OCC[C@@]23C1  22.2
C1CN[C@@H]2NCN[C@@H]3OCC[C@]23C1   12.5
C1CN[C@@H]2NCN[C@H]3OCC[C@@]23C1   0.0

C8H12O3 (±0.9 kJ/mol):

isomer               enthalpy above the lowest of these (kJ/mol)
O=C(/C=C\C1CCC1)OCO  8.3
O=C(/C=C/C1CCC1)OCO  0.0

C18H30NPS (±1.3 kJ/mol):

isomer                                           enthalpy above the lowest of these (kJ/mol)
CN[C@@H](Cc1cccc(P(C)C)c1)[C@H](C)[C@@H]1CCCSC1  4.4
CN[C@@H](Cc1cccc(P(C)C)c1)[C@H](C)[C@H]1CCCSC1   1.9
CN[C@@H](Cc1cccc(P(C)C)c1)[C@@H](C)[C@H]1CCCSC1  0.0

C6H11NS2 (±1.7 kJ/mol):

isomer                   enthalpy above the lowest of these (kJ/mol)
C#CCSSCN(C)C             211.4
C=C[C@@H](N)S/C=C\SC     129.1
C=C[C@@H](CN)S/C=C\S     126.7
C=C[C@@H](SC)S/C=C\N     113.6
C1C[C@@H]2CNS[C@H]2CS1   33.0
C1C[C@@H]2SCSC[C@H]2N1   22.2
C1C[C@@H]2CNCS[C@H]2S1   14.4
C1N[C@@H]2SCC[C@@H]2CS1  4.1
C1C[C@@H]2SCN[C@@H]2CS1  0.0

C7H8BNO4 (±2 kJ/mol):

isomer                             enthalpy above the lowest of these (kJ/mol)
O=[N+]([O-])[C@@H](B(O)O)c1ccccc1  308.9
O=Cc1ccc(B(O)O)c(NO)c1             222.4
O/N=C/c1cc(B(O)O)ccc1O             185.0
C#CC[C@@H]1C(=O)NC(=O)[C@H]1B(O)O  109.6
COC(=O)c1ncccc1B(O)O               53.1
Cc1ncc(C(=O)O)cc1B(O)O             0.0

C6H10N2O (±0.8 kJ/mol):

isomer         enthalpy above the lowest of these (kJ/mol)
N#CCCO/C=C\CN  4.4
N#CCCO/C=C/CN  0.0